Enthalpies of isomers of C13H15N5O2S (computed, gas phase, 298.15 K, ±1.3 kJ/mol)

isomer: ΔH relative to the lowest isomer listed (kJ/mol)
NC[C@@H]1CCN[C@@H]1C#C[C@H]1Sc2ncncc2N1C(=O)O: 0
NC[C@@H]1CCN[C@H]1C#C[C@H]1Sc2ncncc2N1C(=O)O: 1
NC[C@@H]1CCN[C@@H]1C#C[C@@H]1Sc2ncncc2N1C(=O)O: 7
NC[C@@H]1CCN[C@H]1C#C[C@@H]1Sc2ncncc2N1C(=O)O: 9